# Electron affinities of radicals (computed, isolated molecules, 298.15 K, ±2 kJ/mol)

| radical | anion | electron affinity (kJ/mol) |
| --- | --- | --- |
| CN(C)C1=C[N]C([N+](=O)[O-])=N1 | CN(C)c1c[n-]c([N+](=O)[O-])n1 | 272.7 |
| CN(C)C1=NC(Br)=C[N]1 | CN(C)c1nc(Br)c[n-]1 | 206.0 |
| CN(C)C1=NC(C#N)=C[N]1 | CN(C)c1nc(C#N)c[n-]1 | 253.6 |
| CN(C)c1nc(C([O])=O)c[nH]1 | CN(C)c1nc(C(=O)[O-])c[nH]1 | 309.8 |
| CN(C)C1=NC(C(=O)O)=C[N]1 | CN(C)c1nc(C(=O)O)c[n-]1 | 258.4 |
| CN(C)C1=NC(C2CC2)=C[N]1 | CN(C)c1nc(C2CC2)c[n-]1 | 166.9 |
| CN(C)c1nc(C[O])c[nH]1 | CN(C)c1nc(C[O-])c[nH]1 | 173.9 |
| CN(C)C1=NC(CO)=C[N]1 | CN(C)c1nc(CO)c[n-]1 | 194.9 |
| CN(C)C1=NC(Cc2ccccc2)=C[N]1 | CN(C)c1nc(Cc2ccccc2)c[n-]1 | 184.7 |
| CN(C)C1=NC(Cl)=C[N]1 | CN(C)c1nc(Cl)c[n-]1 | 200.6 |
| CN(C)c1nc([S])c[nH]1 | CN(C)c1nc([S-])c[nH]1 | 167.4 |
| CN(C)C1=NC(S)=C[N]1 | CN(C)c1nc(S)c[n-]1 | 190.8 |
| COC(=O)C1=C[N]C(Br)=N1 | COC(=O)c1c[n-]c(Br)n1 | 338.5 |
| COC(=O)C1=C[N]C(C#N)=N1 | COC(=O)c1c[n-]c(C#N)n1 | 386.9 |
| COC(=O)C1=C[N]C(C(=O)O)=N1 | COC(=O)c1c[n-]c(C(=O)O)n1 | 393.9 |
| COC(=O)c1c[nH]c(C([O])=O)n1 | COC(=O)c1c[nH]c(C(=O)[O-])n1 | 400.4 |